Relaxed molecules, calculated positions (Å). Atoms in the order of the SMILES, hydrogens last

atom  x (Å)  y (Å)  z (Å)
C1    0.18   -1.86  -2.26
C2    -0.46  -2.25  -0.95
O3    -0.91  -3.36  -0.76
C4    -0.53  -1.25  0.14
C5    -0.03  -0.01  0.06
C6    -0.08  0.99   1.18
C7    1.29   1.01   1.85
O8    2.01   1.98   1.88
C9    -0.44  2.38   0.70
Cl10  -2.08  2.40   0.01
H11   -0.33  -1.00  -2.69
H12   0.13   -2.70  -2.94
H13   1.22   -1.58  -2.11
H14   -1.05  -1.58  1.03
H15   0.47   0.32   -0.84
H16   -0.80  0.65   1.93
H17   1.59   0.05   2.31
H18   0.24   2.72   -0.07
H19   -0.42  3.10   1.52

Bonds of each atom but hydrogen, with their lengths:
C1: C2 1.51, H11 1.09, H12 1.08, H13 1.09
C2: C1 1.51, O3 1.21, C4 1.48
O3: C2 1.21
C4: C2 1.48, C5 1.34, H14 1.08
C5: C4 1.34, C6 1.50, H15 1.08
C6: C5 1.50, C7 1.53, C9 1.51, H16 1.09
C7: C6 1.53, O8 1.21, H17 1.11
O8: C7 1.21
C9: C6 1.51, Cl10 1.78, H18 1.08, H19 1.09
Cl10: C9 1.78

Double bonds: C2=O3, C4=C5, C7=O8

SMILES: CC(=O)/C=C/[C@@H](C=O)CCl


atom  x (Å)  y (Å)  z (Å)
N1    2.57   0.73   1.55
C2    1.27   1.02   1.29
O3    0.50   1.39   2.16
C4    0.84   0.89   -0.16
C5    -0.49  0.22   -0.27
C6    -0.74  -0.79  -1.10
C7    -2.05  -1.45  -1.22
O8    -2.27  -2.38  -1.96
O9    -2.99  -0.93  -0.41
H10   2.88   0.76   2.50
H11   3.16   0.31   0.86
H12   0.76   1.91   -0.54
H13   1.59   0.37   -0.76
H14   -1.27  0.59   0.39
H15   0.02   -1.19  -1.76
H16   -3.79  -1.45  -0.57

Bonds of each atom but hydrogen, with their lengths:
N1: C2 1.36, H10 1.00, H11 1.00
C2: N1 1.36, O3 1.22, C4 1.52
O3: C2 1.22
C4: C2 1.52, C5 1.49, H12 1.09, H13 1.09
C5: C4 1.49, C6 1.33, H14 1.09
C6: C5 1.33, C7 1.47, H15 1.08
C7: C6 1.47, O8 1.21, O9 1.35
O8: C7 1.21
O9: C7 1.35, H16 0.97

Double bonds: C2=O3, C5=C6, C7=O8

SMILES: NC(=O)C/C=C/C(=O)O


atom  x (Å)  y (Å)  z (Å)
C1    2.93   2.35   -2.55
O2    3.27   1.37   -1.59
C3    2.30   1.02   -0.70
C4    1.03   1.57   -0.67
C5    0.12   1.14   0.30
C6    0.45   0.17   1.24
C7    -0.56  -0.33  2.24
C8    -1.08  -1.73  1.91
C9    -1.60  -1.87  0.49
C10   -2.80  -1.00  0.18
C11   -3.13  -0.83  -1.28
O12   -3.46  -0.48  1.05
C13   1.74   -0.37  1.18
C14   2.66   0.05   0.23
H15   2.68   3.30   -2.07
H16   2.09   2.03   -3.17
H17   3.81   2.48   -3.17
H18   0.73   2.34   -1.37
H19   -0.87  1.58   0.32
H20   -1.40  0.36   2.28
H21   -0.11  -0.34  3.23
H22   -0.28  -2.46  2.05
H23   -1.87  -1.98  2.62
H24   -0.82  -1.65  -0.24
H25   -1.92  -2.90  0.30
H26   -2.37  -0.20  -1.74
H27   -4.10  -0.36  -1.39
H28   -3.11  -1.78  -1.80
H29   2.03   -1.12  1.90
H30   3.66   -0.36  0.20

Bonds of each atom but hydrogen, with their lengths:
C1: O2 1.41, H15 1.09, H16 1.09, H17 1.08
O2: C1 1.41, C3 1.36
C3: O2 1.36, C4 1.38, C14 1.39
C4: C3 1.38, C5 1.40, H18 1.08
C5: C4 1.40, C6 1.39, H19 1.08
C6: C5 1.39, C7 1.51, C13 1.40
C7: C6 1.51, C8 1.53, H20 1.09, H21 1.09
C8: C7 1.53, C9 1.52, H22 1.09, H23 1.09
C9: C8 1.52, C10 1.51, H24 1.09, H25 1.10
C10: C9 1.51, C11 1.51, O12 1.21
C11: C10 1.51, H26 1.09, H27 1.08, H28 1.08
O12: C10 1.21
C13: C6 1.40, C14 1.39, H29 1.08
C14: C3 1.39, C13 1.39, H30 1.08

Double bond: C10=O12
Aromatic bonds: C3:C4, C3:C14, C4:C5, C5:C6, C6:C13, C13:C14

SMILES: COc1ccc(CCCC(C)=O)cc1


atom  x (Å)  y (Å)  z (Å)
C1    1.86   3.15   -1.96
O2    1.19   2.04   -1.41
C3    1.36   1.98   -0.02
C4    0.65   0.80   0.55
C5    -0.05  -0.08  -0.18
C6    -0.77  -1.24  0.35
C7    -1.62  -1.96  -0.49
C8    -2.32  -3.05  0.02
N9    -2.24  -3.47  1.28
C10   -1.42  -2.78  2.08
C11   -0.68  -1.68  1.68
H12   2.94   3.10   -1.76
H13   1.70   3.13   -3.03
H14   1.48   4.09   -1.55
H15   2.43   1.92   0.24
H16   0.98   2.90   0.45
H17   0.72   0.69   1.63
H18   -0.11  0.08   -1.25
H19   -1.73  -1.68  -1.52
H20   -2.97  -3.62  -0.63
H21   -1.35  -3.12  3.11
H22   -0.03  -1.18  2.39

Bonds of each atom but hydrogen, with their lengths:
C1: O2 1.41, H12 1.10, H13 1.08, H14 1.09
O2: C1 1.41, C3 1.40
C3: O2 1.40, C4 1.49, H15 1.10, H16 1.10
C4: C3 1.49, C5 1.34, H17 1.09
C5: C4 1.34, C6 1.46, H18 1.08
C6: C5 1.46, C7 1.40, C11 1.40
C7: C6 1.40, C8 1.39, H19 1.07
C8: C7 1.39, N9 1.33, H20 1.08
N9: C8 1.33, C10 1.34
C10: N9 1.34, C11 1.38, H21 1.09
C11: C6 1.40, C10 1.38, H22 1.08

Double bond: C4=C5
Aromatic bonds: C6:C7, C6:C11, C7:C8, C8:N9, N9:C10, C10:C11

SMILES: COC/C=C/c1ccncc1


atom  x (Å)  y (Å)  z (Å)
C1    1.18   -1.21  1.02
N2    -0.22  -0.96  0.69
C3    -0.61  -1.67  -0.53
C4    -0.58  0.44   0.68
N5    -0.31  1.16   -0.56
O6    1.00   1.73   -0.43
C7    1.65   1.62   -1.61
F8    2.84   2.17   -1.44
F9    1.82   0.36   -1.99
F10   1.02   2.25   -2.60
C11   -2.09  0.59   0.96
O12   -2.72  1.54   0.61
O13   -2.59  -0.42  1.66
H14   1.31   -2.27  1.20
H15   1.44   -0.67  1.93
H16   1.86   -0.90  0.23
H17   -0.48  -2.74  -0.36
H18   -0.01  -1.37  -1.39
H19   -1.66  -1.47  -0.75
H20   -0.07  0.92   1.51
H21   -0.94  1.97   -0.57
H22   -1.85  -1.07  1.73

Bonds of each atom but hydrogen, with their lengths:
C1: N2 1.46, H14 1.08, H15 1.09, H16 1.09
N2: C1 1.46, C3 1.46, C4 1.45
C3: N2 1.46, H17 1.09, H18 1.09, H19 1.09
C4: N2 1.45, N5 1.46, C11 1.54, H20 1.09
N5: C4 1.46, O6 1.43, H21 1.03
O6: N5 1.43, C7 1.35
C7: O6 1.35, F8 1.32, F9 1.33, F10 1.33
F8: C7 1.32
F9: C7 1.33
F10: C7 1.33
C11: C4 1.54, O12 1.19, O13 1.33
O12: C11 1.19
O13: C11 1.33, H22 0.99

Double bond: C11=O12

SMILES: CN(C)[C@@H](NOC(F)(F)F)C(=O)O


atom  x (Å)  y (Å)  z (Å)
C1    -1.82  -0.56  -1.03
C2    -0.60  -0.20  -0.23
C3    0.10   0.94   -0.43
B4    1.34   1.47   0.38
O5    1.59   2.81   0.44
O6    2.21   0.68   1.06
C7    -0.20  -1.20  0.83
O8    1.08   -1.79  0.59
H9    -2.03  0.19   -1.79
H10   -2.69  -0.65  -0.38
H11   -1.69  -1.52  -1.51
H12   -0.28  1.58   -1.22
H13   0.93   3.33   -0.02
H14   2.03   -0.26  0.92
H15   -0.12  -0.73  1.81
H16   -0.96  -1.99  0.90
H17   1.11   -2.09  -0.32

Bonds of each atom but hydrogen, with their lengths:
C1: C2 1.50, H9 1.09, H10 1.09, H11 1.08
C2: C1 1.50, C3 1.35, C7 1.51
C3: C2 1.35, B4 1.57, H12 1.09
B4: C3 1.57, O5 1.36, O6 1.36
O5: B4 1.36, H13 0.96
O6: B4 1.36, H14 0.97
C7: C2 1.51, O8 1.43, H15 1.09, H16 1.10
O8: C7 1.43, H17 0.96

Double bond: C2=C3

SMILES: C/C(=C/B(O)O)CO